Reaction enthalpies from bond strengths (calculated, gas phase, 298.15 K, bond dissociation enthalpies in kJ/mol, ±2 kJ/mol)

CC(Cl)c1ccc([N+](=O)[O-])cc1 + chlorine (ClCl) → hydrogen chloride (Cl) + CC(Cl)(Cl)c1ccc([N+](=O)[O-])cc1; broken H-C in CC(Cl)c1ccc([N+](=O)[O-])cc1 355.7, Cl-Cl in chlorine (ClCl) 242.0; formed H-Cl in hydrogen chloride (Cl) 431.1, C-Cl in CC(Cl)(Cl)c1ccc([N+](=O)[O-])cc1 274.4; ΔH 597.7 - 705.5 = -107.8 kJ/mol